# Electron affinities of radicals, computed (gas phase, 298.15 K, from a machine-learned potential, ±2 kJ/mol)

radical,anion,electron affinity (kJ/mol)
[CH2]C(=O)NCC(=O)N(C)CSC,[CH2-]C(=O)NCC(=O)N(C)CSC,164.2
CSCN(C)C(=O)[CH]NC(C)=O,CSCN(C)C(=O)[CH-]NC(C)=O,173.7
C=CCOC(=O)[CH]c1ccco1,C=CCOC(=O)[CH-]c1ccco1,178.5
COC(=O)[C]1CCCCC1C(F)(F)F,COC(=O)[C-]1CCCCC1C(F)(F)F,184.1
O=C(O)[CH]NS(=O)(=O)c1cccc(F)c1,O=C(O)[CH-]NS(=O)(=O)c1cccc(F)c1,223.6
C=Cc1cccc([S])c1,C=Cc1cccc([S-])c1,236.2
CSCN(C)C(=O)C[N]C(C)=O,CSCN(C)C(=O)C[N-]C(C)=O,297.9
O=C([N]CC(F)(F)F)OCCl,O=C([N-]CC(F)(F)F)OCCl,355.1
O=C(O)C[N]S(=O)(=O)c1cccc(F)c1,O=C(O)C[N-]S(=O)(=O)c1cccc(F)c1,386.3
[O]C(=O)CNS(=O)(=O)c1cccc(F)c1,O=C([O-])CNS(=O)(=O)c1cccc(F)c1,425.4